Bond dissociation enthalpy by substituent, computed (isolated molecules, 298.15 K, machine-learned potential, ±0.5 kcal/mol):

substituent	molecule	product	bond dissociation enthalpy (kcal/mol)
acetamido	CC(=O)NN1CC(CO)CC1=O	CC(=O)NN1[CH]C(CO)CC1=O + [H]	93.3
H	O=C1CC(CO)CN1	O=C1CC(CO)[CH]N1 + [H]	93.5
acetoxy	CC(=O)ON1CC(CO)CC1=O	CC(=O)ON1[CH]C(CO)CC1=O + [H]	94.7
chloro	O=C1CC(CO)CN1Cl	O=C1CC(CO)[CH]N1Cl + [H]	94.9
nitro	O=C1CC(CO)CN1[N+](=O)[O-]	O=C1CC(CO)[CH]N1[N+](=O)[O-] + [H]	95.6

substituent	molecule	product	bond dissociation enthalpy (kcal/mol)
chloro	O=Cc1cccc(C(=O)NCCl)c1	O=[C]c1cccc(C=O)c1 + [NH]CCl	96.1
vinyl	C=CCNC(=O)c1cccc(C=O)c1	C=CC[NH] + O=[C]c1cccc(C=O)c1	97.5
isopropyl	CC(C)CNC(=O)c1cccc(C=O)c1	CC(C)C[NH] + O=[C]c1cccc(C=O)c1	97.5
acetoxy	CC(=O)OCNC(=O)c1cccc(C=O)c1	CC(=O)OC[NH] + O=[C]c1cccc(C=O)c1	99.1
acetamido	CC(=O)NCNC(=O)c1cccc(C=O)c1	CC(=O)NC[NH] + O=[C]c1cccc(C=O)c1	99.8

substituent	molecule	product	bond dissociation enthalpy (kcal/mol)
ethyl	CCCCC(C)CC	CC[CH]CCCC + [CH3]	87.4
acetyl	CCC(C)CCC(C)=O	CC[CH]CCC(C)=O + [CH3]	87.5
methylthio	CCC(C)CCSC	CC[CH]CCSC + [CH3]	87.8
mercapto	CCC(C)CCS	CC[CH]CCS + [CH3]	87.9
nitro	CCC(C)CC[N+](=O)[O-]	CC[CH]CC[N+](=O)[O-] + [CH3]	88.2